**Vibrations, calculated (isolated molecules, harmonic)**

O=C[C@H]1C[C@H]2CO[C@H](Cl)[C@@]2(O)O1, C7H9ClO4:

Frequencies (harmonic, cm-1): 53, 83, 129, 158, 196, 214, 244, 308, 329, 361, 403, 436, 463, 581, 628, 664, 719, 757, 789, 819, 855, 880, 943, 961, 1002, 1014, 1070, 1073, 1100, 1110, 1118, 1138, 1189, 1224, 1252, 1268, 1279, 1318, 1334, 1338, 1359, 1365, 1377, 1400, 1429, 1494, 1524, 1782, 2965, 3055, 3070, 3084, 3133, 3139, 3146, 3156, 3819
Zero-point energy: 101.6 kcal/mol
Entropy at 298.15 K (vibrations below 60 cm^-1 counted as 60): 426.9 J/(mol K)
Rotational constants (GHz): 1.587, 0.664, 0.578

O=C[C@H]1C[C@@H]2CO[C@H](Cl)[C@]2(O)O1, C7H9ClO4:

Frequencies (harmonic, cm-1): 73, 101, 145, 167, 177, 244, 298, 331, 349, 406, 448, 487, 553, 578, 585, 659, 698, 790, 813, 831, 848, 911, 946, 959, 980, 1010, 1067, 1088, 1113, 1115, 1139, 1163, 1183, 1211, 1250, 1268, 1272, 1304, 1315, 1331, 1368, 1383, 1405, 1406, 1450, 1494, 1521, 1776, 2945, 3048, 3066, 3088, 3101, 3124, 3146, 3179, 3719
Zero-point energy: 102.1 kcal/mol
Entropy at 298.15 K (vibrations below 60 cm^-1 counted as 60): 416.9 J/(mol K)
Rotational constants (GHz): 1.476, 0.678, 0.640

O=C[C@H]1C[C@H]2SCO[C@H]12, C6H8O2S:

Frequencies (harmonic, cm-1): 50, 112, 141, 193, 300, 313, 413, 436, 488, 591, 676, 698, 717, 837, 908, 935, 971, 1001, 1015, 1034, 1089, 1100, 1132, 1158, 1186, 1212, 1226, 1235, 1300, 1324, 1353, 1375, 1413, 1445, 1501, 1511, 1774, 2938, 2998, 3064, 3068, 3095, 3105, 3158, 3178
Zero-point energy: 84.0 kcal/mol
Entropy at 298.15 K (vibrations below 60 cm^-1 counted as 60): 380.0 J/(mol K)
Rotational constants (GHz): 3.100, 0.906, 0.784

O=C[C@H]1C[C@H]2SCO[C@@H]12, C6H8O2S:

Frequencies (harmonic, cm-1): 80, 87, 185, 237, 262, 338, 452, 513, 568, 640, 699, 736, 773, 824, 877, 924, 933, 971, 986, 1009, 1040, 1090, 1123, 1129, 1157, 1226, 1240, 1250, 1269, 1276, 1329, 1352, 1368, 1418, 1489, 1514, 1773, 2948, 3056, 3072, 3083, 3120, 3130, 3147, 3152
Zero-point energy: 84.1 kcal/mol
Entropy at 298.15 K (vibrations below 60 cm^-1 counted as 60): 372.2 J/(mol K)
Rotational constants (GHz): 2.517, 1.199, 1.097